## Computed reaction energies (isolated molecules, 298.15 K, ±3 kJ/mol)

{"reaction": "O=C(O)c1ccnc(Cl)c1 + O[N+](=O)[O-] ⇌ O=C(O)c1cc(Cl)nc([N+](=O)[O-])c1 + O", "type": "nitration of the aromatic ring with nitric acid", "reaction_enthalpy_kj_per_mol": -108}
{"reaction": "O=C(O)c1ccnc(Cl)c1 + CN ⇌ CNC(=O)c1ccnc(Cl)c1 + O", "type": "condensation of the acid with methylamine", "reaction_enthalpy_kj_per_mol": -28}
{"reaction": "O=C(O)c1ccnc(Cl)c1 + ClCl ⇌ O=C(O)c1cc(Cl)nc(Cl)c1 + Cl", "type": "chlorination of the aromatic ring", "reaction_enthalpy_kj_per_mol": -122}
{"reaction": "O=C(O)c1ccnc(Cl)c1 ⇌ Clc1ccccn1 + O=C=O", "type": "loss of carbon dioxide", "reaction_enthalpy_kj_per_mol": -26}